**(CdSe)8 clusters by shape (machine-learned potential, ±0.4 kcal/mol), computed**

| shape | neighbours per atom | length × width × height (Å) | energy above the lowest (kcal/mol) |
| --- | --- | --- | --- |
| hollow cage | 3.0 | 6.9 × 4.5 × 4.5 | 0.0 |
| block of 2 × 2 × 4 atoms | 3.5 | 8.0 × 3.2 × 3.2 | 38.7 |
| stack of 2 rings of 8 atoms | 3.0 | 6.5 × 6.5 × 3.0 | 19.1 |

Lowest (Å):
Se (0.10, -2.07, 3.43); Cd (-1.57, -0.01, 2.90); Cd (1.54, -0.03, 2.92); Se (-0.15, 2.02, 3.46); Cd (-0.53, -2.27, 0.92); Se (-2.88, -1.05, 0.94); Se (2.87, 1.04, 1.00); Se (1.05, -2.87, -0.96); Cd (2.28, -0.52, -0.91); Cd (0.52, 2.26, 0.96); Cd (-2.26, 0.53, -0.93); Se (-1.04, 2.89, -0.94); Cd (0.02, -1.53, -2.90); Se (-2.02, -0.10, -3.44); Se (2.08, 0.16, -3.41); Cd (0.03, 1.58, -2.88)

**(CdTe)8 clusters by shape (±0.4 kcal/mol)**

shape                        neighbours per atom  length × width × height (Å)  energy above the lowest (kcal/mol)
block of 2 × 2 × 4 atoms     3.5                  8.5 × 3.5 × 3.5              40.4
hollow cage                  3.0                  7.3 × 4.7 × 4.7              0.0
stack of 2 rings of 8 atoms  3.0                  7.0 × 6.9 × 3.4              23.0

Lowest (Å):
16
Cd8Te8
Te     -1.826      3.923      1.541
Te      0.234     -2.233      0.531
Te      1.123      4.322     -2.277
Te     -2.624      0.791     -2.357
Cd      0.582      3.575      0.345
Te     -0.018     -0.042      4.289
Cd     -1.659     -1.264      2.271
Te     -3.967      0.195      2.256
Cd     -2.889      1.701      0.183
Te      2.859      2.071      1.025
Cd     -1.777      1.769      3.248
Cd     -0.377      2.193     -3.093
Te      1.511      0.072     -3.527
Cd     -0.368     -0.729     -1.644
Cd      2.462      1.850     -1.687
Cd      1.318      0.000      1.853

**(KBr)10 clusters by shape (from a machine-learned potential, ±1.7 kJ/mol)**

shape                         neighbours per atom  length × width × height (Å)  energy above the lowest of the shapes tried (kJ/mol)
stack of 2 rings of 10 atoms  3.0                  10.1 × 9.7 × 3.3             129
hollow cage                   3.0                  9.3 × 8.5 × 6.7              103
block of 2 × 2 × 5 atoms      3.6                  12.7 × 3.4 × 3.3             0

Lowest (Å):
atom,x,y,z
Br,1.653,1.517,6.326
K,-1.447,1.515,6.261
K,1.414,-1.573,6.253
Br,-1.685,-1.576,6.309
K,1.617,1.489,3.172
Br,-1.600,1.686,3.149
Br,1.589,-1.732,3.139
Br,1.692,1.598,-0.002
K,1.502,-1.594,-0.014
K,-1.631,-1.538,3.157
K,-1.507,1.600,-0.001
Br,-1.697,-1.594,-0.013
K,1.614,1.536,-3.177
Br,-1.604,1.705,-3.151
Br,1.608,-1.690,-3.166
Br,1.639,1.583,-6.332
K,1.434,-1.509,-6.279
K,-1.611,-1.519,-3.181
K,-1.461,1.545,-6.264
Br,-1.665,-1.548,-6.334

**(MgO)12 clusters by shape (machine-learned potential, ±0.017 eV)**

| shape | neighbours per atom | length × width × height (Å) | energy above the lowest of the shapes tried (eV) |
| --- | --- | --- | --- |
| hollow cage | 3.0 | 5.7 × 5.5 × 4.9 | 0.43 |
| stack of 2 rings of 12 atoms | 3.0 | 7.1 × 7.0 × 2.1 | 4.39 |
| block of 2 × 3 × 4 atoms | 3.8 | 6.1 × 4.1 × 2.2 | 0.42 |
| stack of 4 rings of 6 atoms | 3.5 | 5.9 × 4.1 × 3.6 | 0.00 |
| stack of 3 rings of 8 atoms | 3.3 | 4.9 × 4.9 × 4.0 | 0.94 |
| block of 2 × 2 × 6 atoms | 3.7 | 9.7 × 2.2 × 2.2 | 1.82 |

Lowest (Å):
Mg (1.82, 0.02, 0.27); O (0.97, 1.71, 0.20); Mg (-0.91, 1.58, 0.28); O (-1.95, 0.01, 0.19); Mg (-0.90, -1.56, 0.27); O (0.98, -1.67, 0.18); O (2.07, 0.01, 2.19); Mg (1.00, 1.73, 2.19); O (-1.03, 1.79, 2.20); Mg (-1.98, 0.00, 2.18); O (-1.02, -1.78, 2.19); Mg (1.00, -1.71, 2.17); Mg (2.00, 0.01, 4.14); O (1.04, 1.79, 4.13); Mg (-0.99, 1.72, 4.15); O (-2.05, -0.01, 4.13); Mg (-0.98, -1.72, 4.14); O (1.05, -1.78, 4.12); O (1.96, -0.00, 6.13); Mg (0.91, 1.56, 6.05); O (-0.97, 1.68, 6.14); Mg (-1.80, -0.01, 6.05); O (-0.96, -1.70, 6.13); Mg (0.92, -1.58, 6.04)

**(MgS)2 clusters by shape (±1.7 kJ/mol)**

shape,neighbours per atom,length × width × height (Å),energy above the lowest (kJ/mol)
chain,1.5,5.7 × 1.8 × 0.0,195
flat ring,2.0,3.1 × 2.2 × 0.0,0

Lowest (Å):
Mg -0.018 0.351 0.307
S -0.048 -0.075 2.565
S 0.042 2.613 -0.095
Mg 0.002 2.187 2.163

**CsI clusters by size (errors not measured)**

units  neighbours per atom  mean bond (Å)  binding energy per unit, from single units (kJ/mol)
2      2.0                  3.54           76
3      2.7                  3.63           91
4      3.0                  3.64           118
5      3.4                  3.72           117
6      3.3                  3.68           128
8      3.5                  3.69           133